Calculated positions (Å) and forces (eV/Å, ±0.009), distorted molecules. Atoms in the order of the SMILES, hydrogens last

CO[C@](O)(CS(C)(=O)=O)B(O)O

Energy above the relaxed shape: 0.956 eV

| atom | x (Å) | y (Å) | z (Å) | Fx (eV/Å) | Fy (eV/Å) | Fz (eV/Å) |
| --- | --- | --- | --- | --- | --- | --- |
| C1 | 1.239 | 1.975 | 1.831 | -0.004 | 0.018 | 0.026 |
| O2 | 0.030 | 1.297 | 1.535 | -0.016 | 0.011 | 0.010 |
| C3 | 0.110 | 0.459 | 0.391 | 0.031 | 0.007 | -0.018 |
| O4 | 0.369 | 1.218 | -0.772 | -0.002 | 0.002 | 0.015 |
| C5 | -1.309 | -0.080 | 0.277 | 0.094 | 0.148 | -0.199 |
| S6 | -1.491 | -1.352 | -0.949 | -0.852 | -1.106 | 0.659 |
| C7 | -1.796 | -0.640 | -2.466 | 6.283 | 3.971 | 0.026 |
| O8 | -2.735 | -2.021 | -0.701 | -0.150 | -0.426 | 0.774 |
| O9 | -0.263 | -2.104 | -0.944 | -0.049 | 0.257 | -0.154 |
| B10 | 1.249 | -0.663 | 0.604 | -0.006 | -0.009 | 0.010 |
| O11 | 1.289 | -1.495 | 1.673 | 0.016 | 0.007 | -0.027 |
| O12 | 2.306 | -0.594 | -0.248 | 0.006 | -0.009 | 0.000 |
| H13 | 2.042 | 1.274 | 2.076 | 0.007 | -0.005 | 0.000 |
| H14 | 1.550 | 2.603 | 0.996 | -0.006 | 0.000 | -0.003 |
| H15 | 1.039 | 2.600 | 2.696 | 0.002 | -0.015 | -0.016 |
| H16 | 1.273 | 1.031 | -1.044 | -0.001 | -0.003 | -0.014 |
| H17 | -1.624 | -0.560 | 1.203 | -0.019 | -0.044 | -0.059 |
| H18 | -1.999 | 0.733 | 0.057 | -0.008 | 0.013 | 0.007 |
| H19 | -2.541 | 0.067 | -2.497 | -2.170 | 0.937 | 0.027 |
| H20 | -0.751 | 0.119 | -2.624 | -2.779 | -2.005 | 0.417 |
| H21 | -1.663 | -1.299 | -3.243 | -0.360 | -1.756 | -1.499 |
| H22 | 0.528 | -1.427 | 2.249 | -0.016 | 0.001 | 0.016 |
| H23 | 2.972 | -1.263 | -0.076 | 0.001 | 0.007 | 0.000 |

O=C(O)CCC=C=CCO

Energy above the relaxed shape: 1.005 eV

| atom | x (Å) | y (Å) | z (Å) | Fx (eV/Å) | Fy (eV/Å) | Fz (eV/Å) |
| --- | --- | --- | --- | --- | --- | --- |
| O1 | 0.911 | -0.685 | -1.830 | -0.029 | -0.074 | -0.016 |
| C2 | 0.910 | -1.210 | -0.744 | 0.051 | 0.385 | -0.179 |
| O3 | 0.311 | -2.392 | -0.521 | 0.033 | 0.005 | 0.106 |
| C4 | 1.614 | -0.682 | 0.475 | 0.817 | 3.522 | -0.549 |
| C5 | 0.849 | -0.812 | 1.789 | 0.098 | 0.332 | -0.093 |
| C6 | -0.397 | 0.038 | 1.853 | -0.045 | 0.003 | 0.025 |
| C7 | -1.060 | 0.429 | 0.794 | 0.010 | -0.006 | -0.004 |
| C8 | -1.652 | 0.807 | -0.309 | -0.005 | 0.005 | 0.008 |
| C9 | -1.236 | 2.017 | -1.102 | 0.025 | -0.026 | 0.007 |
| O10 | -0.835 | 1.651 | -2.408 | -0.013 | 0.016 | 0.000 |
| H11 | -0.089 | -2.656 | -1.360 | 0.009 | 0.010 | -0.013 |
| H12 | 2.548 | -1.245 | 0.546 | 0.080 | 0.255 | -0.032 |
| H13 | 1.941 | 0.668 | 0.210 | -1.048 | -4.367 | 0.815 |
| H14 | 1.516 | -0.508 | 2.596 | -0.007 | -0.010 | -0.008 |
| H15 | 0.597 | -1.858 | 1.969 | 0.017 | -0.041 | -0.061 |
| H16 | -0.752 | 0.329 | 2.835 | 0.010 | -0.015 | -0.009 |
| H17 | -2.443 | 0.196 | -0.733 | 0.001 | -0.005 | 0.001 |
| H18 | -2.076 | 2.698 | -1.226 | -0.012 | 0.010 | -0.006 |
| H19 | -0.442 | 2.545 | -0.567 | -0.001 | 0.006 | 0.002 |
| H20 | -0.144 | 0.984 | -2.329 | 0.012 | -0.007 | 0.007 |